Conformers (computed, isolated molecules, atoms numbered as in the SMILES, hydrogens last, from a machine-learned potential, ±0.004 eV)

N[C@H](CO)C(=O)NCC(=O)O

conformer: shape, relative energy (eV)
- 1: H12-N1-C2-C3 -82°; N1-C2-C3-O4 -58°; C2-C3-O4-H17 -83°; N1-C2-C5-O6 162°; C2-C5-N7-C8 -175°; hydrogen bond O11-H···O6 1.74 Å, 0.000
- 2: H12-N1-C2-C3 32°; N1-C2-C3-O4 -52°; C2-C3-O4-H17 -161°; N1-C2-C5-O6 171°; C2-C5-N7-C8 -173°; hydrogen bond N7-H···N1 2.13 Å; hydrogen bond O11-H···O6 1.75 Å, 0.048
- 3: H12-N1-C2-C3 -30°; N1-C2-C3-O4 173°; C2-C3-O4-H17 43°; N1-C2-C5-O6 -178°; C2-C5-N7-C8 176°; hydrogen bond O4-H···O6 1.96 Å, 0.052
- 4: H12-N1-C2-C3 -156°; N1-C2-C3-O4 60°; C2-C3-O4-H17 -177°; N1-C2-C5-O6 -169°; C2-C5-N7-C8 -178°; hydrogen bond O11-H···O6 1.75 Å, 0.055
- 5: H12-N1-C2-C3 -159°; N1-C2-C3-O4 57°; C2-C3-O4-H17 -45°; N1-C2-C5-O6 27°; C2-C5-N7-C8 -163°; hydrogen bond O4-H···N1 2.23 Å, 0.101

O[C@H](/C=C\CCl)CCl

- 1: H9-O1-C2-C3 173°; O1-C2-C3-C4 151°; C3-C4-C5-Cl6 97°; O1-C2-C7-Cl8 -60°, 0.000
- 2: H9-O1-C2-C3 175°; O1-C2-C3-C4 -42°; C3-C4-C5-Cl6 -107°; O1-C2-C7-Cl8 -60°, 0.036
- 3: H9-O1-C2-C3 63°; O1-C2-C3-C4 66°; C3-C4-C5-Cl6 117°; O1-C2-C7-Cl8 63°, 0.050
- 4: H9-O1-C2-C3 70°; O1-C2-C3-C4 115°; C3-C4-C5-Cl6 97°; O1-C2-C7-Cl8 61°, 0.059
- 5: H9-O1-C2-C3 69°; O1-C2-C3-C4 129°; C3-C4-C5-Cl6 -121°; O1-C2-C7-Cl8 62°, 0.089

Cc1nc(NOC(F)(F)F)n[nH]1

- 1: N3-C4-N5-O6 -58°; C4-N5-O6-C7 127°; N5-O6-C7-F8 -60°, 0.000
- 2: N3-C4-N5-O6 -57°; C4-N5-O6-C7 126°; N5-O6-C7-F8 63°, 0.006
- 3: N3-C4-N5-O6 -147°; C4-N5-O6-C7 -123°; N5-O6-C7-F8 59°, 0.007
- 4: N3-C4-N5-O6 51°; C4-N5-O6-C7 76°; N5-O6-C7-F8 56°, 0.152
- 5: N3-C4-N5-O6 149°; C4-N5-O6-C7 -82°; N5-O6-C7-F8 62°, 0.158

CCOc1cc2cccnc2cc1N

- 1: C1-C2-O3-C4 179°; C2-O3-C4-C5 1°; C12-C13-N14-H25 160°, 0.000
- 2: C1-C2-O3-C4 -78°; C2-O3-C4-C5 -6°; C12-C13-N14-H25 -25°, 0.053
- 3: C1-C2-O3-C4 175°; C2-O3-C4-C5 94°; C12-C13-N14-H25 154°, 0.116

CC(C)(C)[C@]1(N)C[C@H]1CCCc1ccccc1

- 1: C1-C2-C5-N6 -55°; C2-C5-N6-H27 -63°; C7-C8-C9-C10 153°; C8-C9-C10-C11 83°; C9-C10-C11-C12 -67°, 0.000
- 2: C1-C2-C5-N6 -54°; C2-C5-N6-H27 -151°; C7-C8-C9-C10 156°; C8-C9-C10-C11 -166°; C9-C10-C11-C12 67°, 0.003
- 3: C1-C2-C5-N6 -55°; C2-C5-N6-H27 54°; C7-C8-C9-C10 154°; C8-C9-C10-C11 -179°; C9-C10-C11-C12 -63°, 0.013
- 4: C1-C2-C5-N6 -59°; C2-C5-N6-H27 53°; C7-C8-C9-C10 151°; C8-C9-C10-C11 61°; C9-C10-C11-C12 60°, 0.013
- 5: C1-C2-C5-N6 -60°; C2-C5-N6-H27 57°; C7-C8-C9-C10 -75°; C8-C9-C10-C11 -58°; C9-C10-C11-C12 -57°, 0.029